Calculated positions (Å), relaxed molecules. Atoms in the order of the SMILES, hydrogens last

CS[C@@H](CC=O)CC(F)(F)F:

{"atoms": ["C", "S", "C", "C", "C", "O", "C", "C", "F", "F", "F", "H", "H", "H", "H", "H", "H", "H", "H", "H"],
 "positions": [[1.41, -2.07, 0.09], [0.76, -1.25, -1.39], [-0.14, 0.16, -0.68], [-1.12, -0.29, 0.41], [-1.93, -1.47, -0.05], [-2.06, -2.49, 0.59], [0.84, 1.23, -0.21], [0.2, 2.54, 0.19], [-0.66, 2.97, -0.75], [1.12, 3.49, 0.36], [-0.49, 2.45, 1.33], [2.03, -1.4, 0.68], [2.03, -2.88, -0.28], [0.6, -2.48, 0.69], [-0.7, 0.54, -1.53], [-0.6, -0.57, 1.33], [-1.8, 0.52, 0.64], [-2.44, -1.35, -1.03], [1.53, 1.46, -1.02], [1.43, 0.89, 0.64]]}

Double bond: C5=O6

Angles: C1–S2–C3 102°, S2–C3–C4 112°, S2–C3–C7 110°, C4–C3–C7 113°, C3–C4–C5 111°, C4–C5–O6 124°, C3–C7–C8 115°, C7–C8–F9 111°, C7–C8–F10 111°, C7–C8–F11 113°, F9–C8–F10 108°, F9–C8–F11 107°, F10–C8–F11 107°

C3 [C@@H]: H15, C4, C7 clockwise seen from S2

C#CCCC[C@@H](Cl)CC(C)=O:

{"atoms": ["C", "C", "C", "C", "C", "C", "Cl", "C", "C", "C", "O", "H", "H", "H", "H", "H", "H", "H", "H", "H", "H", "H", "H", "H"],
 "positions": [[-0.65, -0.79, 4.28], [-1.43, -0.84, 3.36], [-2.33, -0.91, 2.21], [-1.58, -1.15, 0.9], [-0.65, -0.01, 0.55], [0.19, -0.24, -0.69], [-0.88, -0.43, -2.13], [1.16, 0.88, -0.97], [2.1, 0.52, -2.11], [2.15, 1.46, -3.29], [2.76, -0.49, -2.06], [0.02, -0.75, 5.1], [-3.05, -1.72, 2.38], [-2.9, 0.01, 2.15], [-1.01, -2.08, 0.97], [-2.31, -1.28, 0.1], [-1.22, 0.92, 0.43], [0.05, 0.15, 1.38], [0.73, -1.18, -0.62], [1.78, 1.03, -0.08], [0.62, 1.81, -1.17], [2.4, 2.47, -2.95], [2.88, 1.11, -4.01], [1.16, 1.51, -3.74]]}

Double bond: C9=O11
Triple bond: C1#C2

Angles: C1–C2–C3 178°, C2–C3–C4 112°, C3–C4–C5 112°, C4–C5–C6 115°, C5–C6–Cl7 110°, C5–C6–C8 113°, Cl7–C6–C8 108°, C6–C8–C9 111°, C8–C9–C10 117°, C8–C9–O11 120°, C10–C9–O11 122°

C6 [C@@H]: H19, Cl7, C8 clockwise seen from C5

CC#CCC(=O)O/N=C/c1ccc(OC)cc1:

{"atoms": ["C", "C", "C", "C", "C", "O", "O", "N", "C", "C", "C", "C", "C", "O", "C", "C", "C", "H", "H", "H", "H", "H", "H", "H", "H", "H", "H", "H", "H", "H"],
 "positions": [[-0.6, -2.32, -3.77], [-0.95, -0.91, -3.66], [-1.24, 0.26, -3.56], [-1.57, 1.68, -3.47], [-0.34, 2.55, -3.45], [-0.02, 3.29, -4.33], [0.48, 2.49, -2.36], [-0.02, 1.65, -1.33], [0.86, 1.55, -0.41], [0.6, 0.74, 0.77], [-0.54, -0.06, 0.89], [-0.76, -0.81, 2.02], [0.17, -0.79, 3.07], [-0.14, -1.56, 4.14], [0.76, -1.55, 5.23], [1.31, -0.01, 2.97], [1.52, 0.75, 1.82], [0.41, -2.49, -3.42], [-0.66, -2.65, -4.81], [-1.27, -2.93, -3.18], [-2.14, 2.0, -4.34], [-2.16, 1.86, -2.57], [1.81, 2.07, -0.5], [-1.25, -0.09, 0.07], [-1.64, -1.44, 2.12], [0.86, -0.54, 5.64], [0.34, -2.21, 5.98], [1.74, -1.92, 4.93], [2.04, 0.02, 3.76], [2.41, 1.36, 1.74]]}

Double bonds: C5=O6, N8=C9
Triple bond: C2#C3
Aromatic bonds: C10:C11, C10:C17, C11:C12, C12:C13, C13:C16, C16:C17

Angles: C1–C2–C3 180°, C2–C3–C4 179°, C3–C4–C5 112°, C4–C5–O6 125°, C4–C5–O7 118°, O6–C5–O7 117°, C5–O7–N8 113°, O7–N8–C9 109°, N8–C9–C10 120°, C9–C10–C11 122°, C9–C10–C17 119°, C11–C10–C17 118°, C10–C11–C12 121°, C11–C12–C13 120°, C12–C13–O14 116°, C12–C13–C16 120°, O14–C13–C16 124°, C13–O14–C15 117°, C13–C16–C17 119°, C10–C17–C16 121°

N8=C9 E: O7 and C10 on opposite sides

C=C(/C=C\c1ccc(C#N)cc1)C(F)F:

{"atoms": ["C", "C", "C", "C", "C", "C", "C", "C", "C", "N", "C", "C", "C", "F", "F", "H", "H", "H", "H", "H", "H", "H", "H", "H"],
 "positions": [[1.11, -0.7, -1.97], [1.98, -0.7, -0.96], [2.23, 0.45, -0.07], [1.3, 1.17, 0.57], [-0.15, 0.91, 0.62], [-0.65, -0.38, 0.85], [-2.01, -0.61, 0.9], [-2.9, 0.45, 0.72], [-4.32, 0.22, 0.77], [-5.46, 0.03, 0.8], [-2.42, 1.75, 0.52], [-1.05, 1.96, 0.47], [2.81, -1.92, -0.72], [4.13, -1.61, -0.72], [2.53, -2.43, 0.52], [0.5, 0.17, -2.19], [0.99, -1.57, -2.6], [3.27, 0.73, 0.05], [1.63, 2.04, 1.12], [0.04, -1.2, 1.0], [-2.4, -1.6, 1.09], [-3.11, 2.56, 0.39], [-0.67, 2.97, 0.31], [2.64, -2.7, -1.45]]}

Double bonds: C1=C2, C3=C4
Triple bond: C9#N10
Aromatic bonds: C5:C6, C5:C12, C6:C7, C7:C8, C8:C11, C11:C12

Angles: C1–C2–C3 125°, C1–C2–C13 119°, C3–C2–C13 116°, C2–C3–C4 126°, C3–C4–C5 127°, C4–C5–C6 121°, C4–C5–C12 120°, C6–C5–C12 119°, C5–C6–C7 121°, C6–C7–C8 120°, C7–C8–C9 120°, C7–C8–C11 120°, C9–C8–C11 119°, C8–C9–N10 179°, C8–C11–C12 119°, C5–C12–C11 121°, C2–C13–F14 111°, C2–C13–F15 110°, F14–C13–F15 107°

C3=C4 Z: C2 and C5 on the same side

S[C@@H]1N[C@@H]1c1ccco1:

{"atoms": ["S", "C", "N", "C", "C", "C", "C", "C", "O", "H", "H", "H", "H", "H", "H", "H"],
 "positions": [[0.37, -0.74, -2.34], [-0.22, -1.82, -1.06], [-1.5, -1.57, -0.4], [-0.26, -1.29, 0.33], [0.11, 0.1, 0.62], [-0.6, 1.25, 0.71], [0.34, 2.28, 1.06], [1.54, 1.66, 1.16], [1.42, 0.33, 0.9], [-0.32, -1.32, -3.33], [0.01, -2.87, -1.19], [-1.87, -0.69, -0.75], [-0.05, -2.0, 1.12], [-1.66, 1.37, 0.55], [0.15, 3.32, 1.21], [2.53, 2.0, 1.4]]}

Aromatic bonds: C5:C6, C5:O9, C6:C7, C7:C8, C8:O9

Angles: S1–C2–N3 121°, S1–C2–C4 118°, N3–C2–C4 60°, C2–N3–C4 61°, C2–C4–N3 59°, C2–C4–C5 121°, N3–C4–C5 120°, C4–C5–C6 133°, C4–C5–O9 116°, C6–C5–O9 110°, C5–C6–C7 106°, C6–C7–C8 106°, C7–C8–O9 111°, C5–O9–C8 107°

CO[C@@H](F)C[C@H]1CO1:

{"atoms": ["C", "O", "C", "F", "C", "C", "C", "O", "H", "H", "H", "H", "H", "H", "H", "H", "H"],
 "positions": [[2.22, -1.02, 1.81], [1.49, -1.06, 0.59], [0.64, 0.0, 0.44], [1.37, 1.17, 0.28], [-0.2, -0.21, -0.8], [-1.16, 0.91, -1.01], [-2.51, 0.66, -1.52], [-2.3, 0.91, -0.13], [2.93, -0.19, 1.8], [1.55, -0.92, 2.66], [2.76, -1.96, 1.88], [0.03, 0.16, 1.33], [-0.74, -1.15, -0.69], [0.48, -0.3, -1.65], [-0.73, 1.89, -1.16], [-2.8, -0.35, -1.77], [-3.03, 1.45, -2.05]]}

Angles: C1–O2–C3 113°, O2–C3–F4 110°, O2–C3–C5 109°, F4–C3–C5 108°, C3–C5–C6 112°, C5–C6–C7 121°, C5–C6–O8 115°, C7–C6–O8 59°, C6–C7–O8 60°, C6–O8–C7 61°

C3 [C@@H]: H12, F4, C5 clockwise seen from O2